Bond dissociation enthalpies, calculated (gas phase, 298.15 K, some bonds left out, from a machine-learned potential, ±2 kJ/mol):

COP(C)(=O)OCCc1ccccc1:

bond,radicals formed,bond dissociation enthalpy (kJ/mol)
C-H,COP(C)(=O)OCCc1cc[c]cc1 + [H],472.6
C-H,COP(C)(=O)OCCc1[c]cccc1 + [H],472.5
C-H,COP(C)(=O)OCCc1c[c]ccc1 + [H],472.0
O-P,CO[P](C)=O + [O]CCc1ccccc1,469.1
O-P,C[O] + C[P](=O)OCCc1ccccc1,463.7
C-C,[CH2]COP(C)(=O)OC + [c]1ccccc1,441.6
C-H,[CH2]P(=O)(OC)OCCc1ccccc1 + [H],433.5
C-H,[CH2]OP(C)(=O)OCCc1ccccc1 + [H],415.6
C-H,COP(C)(=O)O[CH]Cc1ccccc1 + [H],410.0
C-P,CO[P](=O)OCCc1ccccc1 + [CH3],397.4
C-O,COP(C)([O])=O + [CH2]Cc1ccccc1,395.7
C-O,[CH3] + CP([O])(=O)OCCc1ccccc1,381.0
C-H,COP(C)(=O)OC[CH]c1ccccc1 + [H],373.8
C-C,[CH2]OP(C)(=O)OC + [CH2]c1ccccc1,331.8

CS(=O)(=O)c1cc(C=O)n[nH]1:

bond,radicals formed,bond dissociation enthalpy (kJ/mol)
C-H,CS(=O)(=O)c1[c]c(C=O)n[nH]1 + [H],515.2
N-H,CS(=O)(=O)C1=CC(C=O)=N[N]1 + [H],472.6
C-H,[CH2]S(=O)(=O)c1cc(C=O)n[nH]1 + [H],436.6
C-C,CS(=O)(=O)c1c[c]n[nH]1 + [CH]=O,433.0
C-H,CS(=O)(=O)c1cc([C]=O)n[nH]1 + [H],387.2
C-S,C[S](=O)=O + O=Cc1c[c][nH]n1,360.6
C-S,[CH3] + O=Cc1cc([S](=O)=O)[nH]n1,309.1

CC(C)BCc1ccccc1:

bond,radicals formed,bond dissociation enthalpy (kJ/mol)
C-H,CC(C)BCc1cc[c]cc1 + [H],472.6
C-H,CC(C)BCc1[c]cccc1 + [H],471.2
C-H,CC(C)BCc1c[c]ccc1 + [H],470.7
B-H,CC(C)[B]Cc1ccccc1 + [H],433.3
C-B,C[CH]C + [BH]Cc1ccccc1,411.9
C-C,[CH2]BC(C)C + [c]1ccccc1,401.2
C-B,[BH]C(C)C + [CH2]c1ccccc1,382.3
C-H,C[C](C)BCc1ccccc1 + [H],353.5
C-H,CC(C)B[CH]c1ccccc1 + [H],342.6
C-C,[CH3] + C[CH]BCc1ccccc1,321.8

CC1CCCC(C#N)C1:

bond,radicals formed,bond dissociation enthalpy (kJ/mol)
C-C,CC1C[CH]CCC1 + [C]#N,504.9
C-H,[CH2]C1CCCC(C#N)C1 + [H],427.7
C-H,CC1[CH]C(C#N)CCC1 + [H],421.3
C-H,CC1CC[CH]C(C#N)C1 + [H],420.3
C-H,CC1[CH]CCC(C#N)C1 + [H],417.0
C-H,CC1C[CH]CC(C#N)C1 + [H],415.1
C-H,C[C]1CCCC(C#N)C1 + [H],407.6
C-H,CC1CCC[C](C#N)C1 + [H],378.2
C-C,[CH3] + N#CC1C[CH]CCC1,374.7

CN(C)CNC(=O)CC1CC1:

bond,radicals formed,bond dissociation enthalpy (kJ/mol)
C-H,CN(C)CNC(=O)CC1[CH]C1 + [H],456.5
N-H,CN(C)C[N]C(=O)CC1CC1 + [H],450.9
C-H,CN(C)CNC(=O)C[C]1CC1 + [H],443.8
C-N,CN(C)C[NH] + O=[C]CC1CC1,408.9
C-C,[CH2]C(=O)NCN(C)C + [CH]1CC1,400.7
C-H,CN(C)[CH]NC(=O)CC1CC1 + [H],388.3
C-H,CN(C)CNC(=O)[CH]C1CC1 + [H],385.0
C-H,[CH2]N(C)CNC(=O)CC1CC1 + [H],384.8
C-N,[CH2]N(C)C + [NH]C(=O)CC1CC1,381.2
C-C,CN(C)CN[C]=O + [CH2]C1CC1,355.2
C-N,[CH3] + C[N]CNC(=O)CC1CC1,333.6
C-N,C[N]C + [CH2]NC(=O)CC1CC1,317.1

COC1CCC(Oc2ncc(NC(C)=O)nn2)O1:

bond,radicals formed,bond dissociation enthalpy (kJ/mol)
C-N,COC1CCC(Oc2nc[c]nn2)O1 + CC([NH])=O,466.1
C-H,COC1CCC(Oc2n[c]c(NC(C)=O)nn2)O1 + [H],448.5
C-O,COC1CCC([O])O1 + CC(=O)Nc1cn[c]nn1,443.3
N-H,COC1CCC(Oc2ncc([N]C(C)=O)nn2)O1 + [H],432.6
C-H,COC1[CH]CC(Oc2ncc(NC(C)=O)nn2)O1 + [H],426.1
C-H,COC1C[CH]C(Oc2ncc(NC(C)=O)nn2)O1 + [H],419.6
C-H,COC1CC[C](Oc2ncc(NC(C)=O)nn2)O1 + [H],414.6
C-H,[CH2]C(=O)Nc1cnc(OC2CCC(OC)O2)nn1 + [H],411.0
C-H,CO[C]1CCC(Oc2ncc(NC(C)=O)nn2)O1 + [H],409.5
C-H,[CH2]OC1CCC(Oc2ncc(NC(C)=O)nn2)O1 + [H],408.8
C-O,C[O] + CC(=O)Nc1cnc(OC2CC[CH]O2)nn1,380.6
C-C,COC1CCC(Oc2ncc(N[C]=O)nn2)O1 + [CH3],375.5
C-N,COC1CCC(Oc2ncc([NH])nn2)O1 + C[C]=O,358.1
C-O,[CH3] + CC(=O)Nc1cnc(OC2CCC([O])O2)nn1,357.0
C-O,COC1CC[CH]O1 + CC(=O)Nc1cnc([O])nn1,330.8